Molecules relaxed and distorted, calculated positions (Å). Atoms in the order of the SMILES, hydrogens last

CC(=O)OCCN

0.567 eV higher:
Positions:
C1 2.723 -0.160 -0.131
C2 1.530 0.352 0.618
O3 1.556 0.901 1.688
O4 0.394 0.119 -0.066
C5 -0.810 0.566 0.584
C6 -1.950 0.237 -0.341
N7 -2.161 -1.236 -0.566
H8 3.623 0.051 0.437
H9 2.775 0.312 -1.109
H10 2.624 -1.233 -0.284
H11 -0.912 0.046 1.535
H12 -0.736 1.637 0.769
H13 -1.803 0.773 -1.285
H14 -2.866 0.613 0.113
H15 -1.236 -1.569 -0.944
H16 -2.847 -1.440 -1.092

Relaxed:
Positions:
C1 2.723 -0.160 -0.131
C2 1.530 0.352 0.618
O3 1.556 0.901 1.688
O4 0.394 0.119 -0.066
C5 -0.810 0.566 0.584
C6 -1.950 0.237 -0.341
N7 -2.066 -1.209 -0.494
H8 3.623 0.051 0.437
H9 2.775 0.312 -1.109
H10 2.624 -1.233 -0.284
H11 -0.912 0.046 1.535
H12 -0.736 1.637 0.769
H13 -1.803 0.773 -1.285
H14 -2.866 0.613 0.113
H15 -1.236 -1.569 -0.944
H16 -2.847 -1.440 -1.092

N#CC(=O)C=O

0.545 eV higher:
Positions:
N1 -1.913 0.773 -1.545
C2 -0.964 0.592 -0.883
C3 0.284 0.512 -0.178
O4 1.335 1.221 -0.317
C5 0.414 -0.729 0.811
O6 -0.394 -1.526 0.847
H7 1.392 -0.827 1.306

Relaxed:
Positions:
N1 -1.916 0.774 -1.503
C2 -0.930 0.631 -0.914
C3 0.328 0.465 -0.173
O4 1.245 1.236 -0.277
C5 0.409 -0.749 0.742
O6 -0.504 -1.520 0.852
H7 1.368 -0.837 1.273